Conformers, computed (gas phase, atoms numbered as in the SMILES, hydrogens last, ±0.1 kcal/mol)

**Cc1ccc([C@@H](Cl)CCO)cc1**

| conformer | shape | ΔE (kcal/mol) |
| --- | --- | --- |
| 1 | C4-C5-C6-Cl7 -55°; C5-C6-C8-C9 59°; C6-C8-C9-O10 59°; C8-C9-O10-H23 -178° | 0.00 |
| 2 | C4-C5-C6-Cl7 121°; C5-C6-C8-C9 173°; C6-C8-C9-O10 -61°; C8-C9-O10-H23 170° | 0.03 |
| 3 | C4-C5-C6-Cl7 -54°; C5-C6-C8-C9 62°; C6-C8-C9-O10 58°; C8-C9-O10-H23 68° | 0.31 |
| 4 | C4-C5-C6-Cl7 116°; C5-C6-C8-C9 169°; C6-C8-C9-O10 -60°; C8-C9-O10-H23 -69° | 0.75 |
| 5 | C4-C5-C6-Cl7 153°; C5-C6-C8-C9 -55°; C6-C8-C9-O10 82°; C8-C9-O10-H23 -68° | 1.22 |

**CCOCc1cc(CC)cc(NC(=O)C#Cc2nnsn2)n1**

| conformer | shape | ΔE (kcal/mol) |
| --- | --- | --- |
| 1 | C1-C2-O3-C4 179°; C2-O3-C4-C5 180°; O3-C4-C5-C6 0°; C6-C7-C8-C9 -89°; C10-C11-N12-C13 -3° | 0.00 |
| 2 | C1-C2-O3-C4 180°; C2-O3-C4-C5 -180°; O3-C4-C5-C6 -1°; C6-C7-C8-C9 86°; C10-C11-N12-C13 0° | 0.21 |
| 3 | C1-C2-O3-C4 -177°; C2-O3-C4-C5 77°; O3-C4-C5-C6 22°; C6-C7-C8-C9 85°; C10-C11-N12-C13 -1° | 0.69 |
| 4 | C1-C2-O3-C4 178°; C2-O3-C4-C5 -76°; O3-C4-C5-C6 -24°; C6-C7-C8-C9 -28°; C10-C11-N12-C13 0° | 1.41 |
| 5 | C1-C2-O3-C4 68°; C2-O3-C4-C5 167°; O3-C4-C5-C6 -8°; C6-C7-C8-C9 86°; C10-C11-N12-C13 0° | 1.68 |

**C=CO[C@@H](/C=C/NC(C)=O)CO**

| conformer | shape | ΔE (kcal/mol) |
| --- | --- | --- |
| 1 | C1-C2-O3-C4 0°; C2-O3-C4-C5 156°; O3-C4-C5-C6 -118°; C5-C6-N7-C8 178°; C6-N7-C8-C9 178° | 0.00 |
| 2 | C1-C2-O3-C4 -168°; C2-O3-C4-C5 76°; O3-C4-C5-C6 10°; C5-C6-N7-C8 176°; C6-N7-C8-C9 1° | 0.13 |
| 3 | C1-C2-O3-C4 -171°; C2-O3-C4-C5 77°; O3-C4-C5-C6 10°; C5-C6-N7-C8 0°; C6-N7-C8-C9 176° | 0.23 |
| 4 | C1-C2-O3-C4 -175°; C2-O3-C4-C5 71°; O3-C4-C5-C6 -122°; C5-C6-N7-C8 179°; C6-N7-C8-C9 1° | 0.56 |

**C=CO[C@@H](/C=C\NC(C)=O)CO**

| conformer | shape | ΔE (kcal/mol) |
| --- | --- | --- |
| 1 | C1-C2-O3-C4 -6°; C2-O3-C4-C5 76°; O3-C4-C5-C6 32°; C5-C6-N7-C8 -180°; C6-N7-C8-C9 -180° | 0.00 |
| 2 | C1-C2-O3-C4 -5°; C2-O3-C4-C5 75°; O3-C4-C5-C6 26°; C5-C6-N7-C8 -178°; C6-N7-C8-C9 -177° | 1.99 |
| 3 | C1-C2-O3-C4 171°; C2-O3-C4-C5 128°; O3-C4-C5-C6 12°; C5-C6-N7-C8 179°; C6-N7-C8-C9 -179° | 2.09 |
| 4 | C1-C2-O3-C4 159°; C2-O3-C4-C5 153°; O3-C4-C5-C6 107°; C5-C6-N7-C8 176°; C6-N7-C8-C9 172°; hydrogen bond N7-H···O12 1.86 Å | 2.14 |
| 5 | C1-C2-O3-C4 2°; C2-O3-C4-C5 156°; O3-C4-C5-C6 38°; C5-C6-N7-C8 176°; C6-N7-C8-C9 176° | 2.67 |